## Calculated acidities (isolated molecules, 298.15 K, machine-learned potential, ±2 kJ/mol)

### C=C(C)CC(=O)CCO

ion formed: atom | deprotonation enthalpy (kJ/mol)
- C=C(C)[CH-]C(=O)CCO: C | 1444.8
- C=C(C)CC(=O)[CH-]CO: C | 1487.1
- C=C(C)CC(=O)CC[O-]: O | 1524.3

### C=CC(O)CC(=O)CC1CO1

- C=CC(O)CC(=O)[CH-]C1CO1: C | 1443.6
- C=CC(O)[CH-]C(=O)CC1CO1: C | 1463.6
- C=CC([O-])CC(=O)CC1CO1: O | 1497.2

### C=CC(O)CC(=O)CCc1ccccc1

- C=CC(O)CC(=O)[CH-]Cc1ccccc1: C | 1454.4
- C=CC(O)[CH-]C(=O)CCc1ccccc1: C | 1466.3
- C=CC([O-])CC(=O)CCc1ccccc1: O | 1501.1

### C=CC(O)CC(=O)COc1ccccc1

- C=CC(O)CC(=O)[CH-]Oc1ccccc1: C | 1438.1
- C=CC(O)[CH-]C(=O)COc1ccccc1: C | 1447.1
- C=CC([O-])CC(=O)COc1ccccc1: O | 1477.8

### C=CCC(=O)CC(O)CF

- C=C[CH-]C(=O)CC(O)CF: C | 1419.8
- C=CCC(=O)[CH-]C(O)CF: C | 1459.2
- C=CCC(=O)CC([O-])CF: O | 1502.2

### C=CCC(O)CC(=O)CF

- C=CCC(O)[CH-]C(=O)CF: C | 1456.9
- C=CCC(O)CC(=O)[CH-]F: C | 1479.9
- C=CCC([O-])CC(=O)CF: O | 1502.7

### CC#CC(O)CC(=O)CC(C)C

- CC#CC(O)CC(=O)[CH-]C(C)C: C | 1477.8
- CC#CC(O)[CH-]C(=O)CC(C)C: C | 1478.8
- CC#CC([O-])CC(=O)CC(C)C: O | 1511.0

### CC#CCC(=O)CC(O)C#CC

- CC#C[CH-]C(=O)CC(O)C#CC: C | 1432.3
- CC#CCC(=O)[CH-]C(O)C#CC: C | 1473.1
- CC#CCC(=O)CC([O-])C#CC: O | 1504.4

### CC#CCC(=O)CC(O)CC#N

- CC#C[CH-]C(=O)CC(O)CC#N: C | 1404.2
- CC#CCC(=O)[CH-]C(O)CC#N: C | 1437.0
- CC#CCC(=O)CC([O-])CC#N: O | 1465.9
- CC#CCC(=O)CC(O)[CH-]C#N: C | 1507.7

### CC#CCC(=O)CC(O)CC(C)=O

- CC#C[CH-]C(=O)CC(O)CC(C)=O: C | 1421.1
- CC#CCC(=O)[CH-]C(O)CC(C)=O: C | 1454.6
- CC#CCC(=O)CC(O)[CH-]C(C)=O: C | 1463.8
- [CH2-]C(=O)CC(O)CC(=O)CC#CC: C | 1466.5
- CC#CCC(=O)CC([O-])CC(C)=O: O | 1493.6

### CC(=O)C(O)CC(=O)CC=O

- CC(=O)C(O)CC(=O)[CH-]C=O: C | 1366.4
- CC(=O)C(O)[CH-]C(=O)CC=O: C | 1430.9
- CC(=O)[C-](O)CC(=O)CC=O: C | 1446.2
- [CH2-]C(=O)C(O)CC(=O)CC=O: C | 1453.2
- CC(=O)C([O-])CC(=O)CC=O: O | 1480.9

### CC(=O)C(O)CC(=O)CCCO

- [CH2-]C(=O)C(O)CC(=O)CCCO: C | 1434.1
- CC(=O)C(O)CC(=O)[CH-]CCO: C | 1434.5
- CC(=O)C(O)[CH-]C(=O)CCCO: C | 1447.1
- CC(=O)[C-](O)CC(=O)CCCO: C | 1465.0
- CC(=O)C([O-])CC(=O)CCCO: O | 1492.9